## Deprotonation enthalpies (calculated, gas phase, 298.15 K, ±0.5 kcal/mol)

### CN=C(C[N+](=O)[O-])OC

ion formed: atom | deprotonation enthalpy (kcal/mol)
- CN=C([CH-][N+](=O)[O-])OC: C | 340.8

### Fc1ccc(F)[nH]1

- Fc1ccc(F)[n-]1: N | 337.8